Computed geometry (gas phase, Å, at the energy minimum)

**C1CC[C@@H]2[C@H]3NCS[C@@]23CC1, C9H15NS**

Rotational constants (GHz): 1.810, 0.760, 0.632

26
C1CC[C@@H]2[C@H]3NCS[C@@]23CC1 C9H15NS
C 2.411 0.516 0.598
C -0.775 -0.256 0.693
H 0.927 1.307 1.951
H -1.452 0.419 1.203
N -2.772 -1.034 -0.690
H 1.241 -1.063 -1.218
H 2.007 0.122 2.655
H 2.932 -0.437 0.453
H -0.970 -2.150 -0.460
C 1.430 0.355 1.758
C 0.851 -0.051 -1.358
H 2.657 1.112 -1.436
H 1.325 1.920 -0.634
H -3.314 0.796 0.154
H -0.021 -1.062 2.509
H 3.175 1.239 0.893
C -1.373 -1.151 -0.355
C -0.532 0.041 -0.767
C 1.827 0.955 -0.744
H -3.947 0.520 -1.476
H 0.775 0.106 -2.436
H -2.903 -1.479 -1.591
H 0.845 -1.610 1.093
C -3.094 0.371 -0.820
S -1.626 1.247 -1.521
C 0.375 -0.733 1.546

**C1CC[C@@H]2C[C@@H](CC[C@@H]3NCc4nsnc4O3)CCCN[C@@H]2CC1, C18H30N4OS**

Rotational constants (GHz): 0.464, 0.083, 0.075

54
C1CC[C@@H]2C[C@@H](CC[C@@H]3NCc4nsnc4O3)CCCN[C@@H]2CC1 C18H30N4OS
H 1.395 1.226 -1.031
C 3.443 0.785 -0.859
H -3.071 -1.387 3.422
H -2.533 1.737 -0.012
H 1.758 -0.496 -1.005
C -3.898 -0.651 -2.268
C -2.125 -1.450 2.862
H 0.782 0.412 3.323
C -1.181 -0.398 3.419
C 1.710 0.407 0.950
C -2.805 0.423 -2.242
O 4.238 -0.274 -0.230
C 5.985 0.421 -1.788
H 5.200 2.314 -2.392
C 0.259 0.046 1.279
C -0.712 1.184 0.908
H -3.256 1.399 -2.047
H 0.708 -1.286 2.905
C 5.043 1.254 -2.600
H 2.373 -0.329 1.409
H 3.381 0.053 -2.733
H -0.972 1.750 1.807
S 7.812 -0.787 -0.866
H -3.437 -2.075 -0.733
C -2.000 0.793 0.163
H -1.427 -0.848 -1.136
C -1.683 0.212 -1.221
N 3.664 0.904 -2.265
C 0.195 -0.329 2.769
C 2.003 0.464 -0.542
H -0.008 -0.837 0.697
H 1.950 1.374 1.408
H -3.224 0.508 1.880
H -1.706 -2.442 3.045
H -1.053 -0.606 4.484
C -4.198 -1.315 -0.925
H -5.139 -1.860 -1.019
H -1.662 0.581 3.371
H 3.757 1.721 -0.388
C 5.511 -0.296 -0.646
N -2.334 -1.330 1.422
H -0.787 0.712 -1.595
H -4.962 -0.793 1.016
H 5.210 1.103 -3.664
H -2.899 -2.112 1.123
N 7.266 0.237 -2.021
C -2.963 -0.075 0.989
N 6.423 -1.016 -0.037
H -3.618 -1.435 -2.975
C -4.289 -0.361 0.271
H -0.193 1.898 0.262
H -4.815 -0.204 -2.660
H -4.742 0.583 -0.043
H -2.375 0.492 -3.242

**C1CC[C@@H]2C[C@@H](CC[C@H]3NCc4nsnc4O3)CCCN[C@@H]2CC1, C18H30N4OS**

Rotational constants (GHz): 0.426, 0.078, 0.070

54
C1CC[C@@H]2C[C@@H](CC[C@H]3NCc4nsnc4O3)CCCN[C@@H]2CC1 C18H30N4OS
H 2.319 -1.843 1.526
H 1.399 -2.019 -0.874
H 1.457 1.289 4.264
H -0.696 4.644 -1.363
H -0.133 -3.549 -2.305
C -0.988 -3.266 -1.684
C 1.210 1.911 0.302
H -0.117 -0.632 1.366
H -1.351 2.541 0.232
C -0.750 -1.949 -0.986
C 1.289 2.863 -0.907
C -2.635 -4.139 -3.105
H 2.828 -0.252 1.028
C 0.678 0.572 -0.218
H -0.411 5.087 1.632
H -0.321 1.972 3.260
H -2.026 -4.106 -0.179
C 1.853 -0.346 2.960
C -0.932 3.089 1.080
H 2.771 -0.575 3.507
H 2.233 1.758 0.655
H 1.259 0.349 -1.123
N 0.269 1.547 2.559
H 1.057 -0.941 3.416
H -1.887 4.976 0.696
C -0.871 4.584 0.775
H -0.459 -5.992 -1.771
C -2.355 -5.446 -2.597
H 1.040 3.363 1.838
H -1.626 2.933 1.909
C 1.527 1.124 3.187
C 1.292 4.370 -0.638
H -1.601 -1.756 -0.325
H -0.050 6.049 -0.545
C 2.009 -0.795 1.509
H -0.349 0.726 -0.560
S -3.915 -5.666 -4.375
C -1.428 -5.620 -1.435
H 0.446 2.650 -1.572
H 1.905 4.612 0.235
C 0.723 -0.678 0.673
H 0.573 -2.811 0.458
H 2.184 2.594 -1.471
O -2.100 -3.017 -2.607
N -3.007 -6.398 -3.227
H 1.770 4.863 -1.487
C 0.548 -1.932 -0.189
H -0.757 -1.171 -1.747
N -3.494 -4.113 -4.097
C 0.432 2.518 1.475
H -1.827 -6.342 -0.726
H 2.357 1.749 2.836
C -0.111 4.960 -0.493
N -1.235 -4.333 -0.770

**C1CC[C@@H]2C[C@@H](CC[C@H]3NCc4nsnc4O3)CCCN[C@H]2CC1, C18H30N4OS**

Rotational constants (GHz): 0.611, 0.076, 0.072

54
C1CC[C@@H]2C[C@@H](CC[C@H]3NCc4nsnc4O3)CCCN[C@H]2CC1 C18H30N4OS
H 4.414 1.788 -1.606
H 2.838 2.468 0.463
H 2.004 2.529 -3.333
C 3.838 2.534 -2.163
N 1.275 -0.197 -2.848
H 3.026 4.489 -1.813
C 0.728 0.633 0.260
H -2.781 -1.229 5.045
H -0.203 -0.984 1.246
H 1.080 -3.093 -1.112
H -0.733 -0.988 -1.737
S -5.044 -4.772 4.343
H -3.853 -0.142 0.655
N -2.744 -0.920 2.974
C 0.869 1.440 -1.047
H -1.582 -2.171 4.174
C 2.448 3.292 -0.143
H 0.294 3.207 -0.022
C -2.824 -1.635 1.743
H 2.655 -1.806 -2.586
H -3.541 -0.303 3.073
H -1.738 0.923 1.244
N -5.060 -4.216 2.807
H 2.336 4.141 0.533
C 3.452 3.670 -1.225
H 4.514 2.935 -2.922
H 0.912 3.526 -1.620
H 0.518 1.323 1.083
C 1.068 -2.003 -1.150
H -1.950 -2.288 1.679
H 4.361 4.061 -0.764
C -2.930 -0.718 0.548
H 3.134 1.239 -3.691
O -3.992 -2.517 1.650
C -3.573 -2.934 4.019
H 1.691 0.180 0.506
C 1.926 0.813 -1.998
H -3.054 -1.339 -0.338
C -2.606 -1.797 4.135
N -3.950 -3.740 4.988
H 1.084 -2.194 -3.290
H -1.001 -2.285 -0.591
H 1.776 -1.675 -0.388
C -0.332 -1.459 -0.837
C -1.744 0.232 0.399
C -4.209 -3.217 2.771
C 2.690 1.812 -2.873
H 1.517 -0.028 -3.814
H 2.686 0.312 -1.382
H -0.072 1.377 -1.599
H -1.904 0.830 -0.502
C 1.578 -1.586 -2.530
C -0.371 -0.441 0.309
C 1.080 2.923 -0.725

**C1CC[C@@H]2C[C@H](CC[C@@H]3NCc4nsnc4O3)CCCN[C@@H]2CC1, C18H30N4OS**

Rotational constants (GHz): 0.486, 0.074, 0.066

54
C1CC[C@@H]2C[C@H](CC[C@@H]3NCc4nsnc4O3)CCCN[C@@H]2CC1 C18H30N4OS
H 0.340 -3.286 -2.869
H 0.991 -3.160 3.058
H -1.008 4.387 -0.809
H -1.273 -1.850 2.802
H -0.444 6.702 -1.671
H 0.969 -5.481 2.809
C -0.514 1.731 -0.189
H -0.658 0.823 -2.521
C 0.341 5.579 1.174
H -0.989 -0.001 1.500
C -0.226 0.254 -0.497
N 0.815 5.049 -1.465
C 1.052 -4.039 0.198
C 0.342 2.708 -0.985
C 0.510 6.454 -1.202
H -1.839 -0.945 0.291
H -1.575 1.934 -0.375
N 0.321 5.908 2.445
C -0.712 -0.088 -1.922
H -0.772 -5.585 2.724
C -0.418 -2.598 -2.464
H -0.011 -0.969 -3.760
H -1.332 -2.756 -3.040
C 0.438 6.685 0.275
H 1.270 7.085 -1.657
C 0.063 -1.165 -2.688
O 0.301 4.300 0.777
C 0.085 -4.999 2.386
H -1.707 -3.104 1.669
H 1.400 2.521 -0.779
C 0.149 -5.082 0.861
C -0.847 -0.620 0.609
N 0.480 7.848 0.888
H 1.804 4.864 -1.347
H 0.490 -6.081 0.586
H 1.133 -2.116 -0.664
C 0.375 -2.704 -0.143
H 1.125 -1.076 -2.449
H 1.434 -4.445 -0.743
C -0.053 -1.851 1.058
S 0.411 7.538 2.493
H -1.168 -3.770 -0.983
H 0.194 2.592 -2.058
H -0.863 -5.003 0.458
C 0.050 4.153 -0.659
H 1.926 -3.853 0.829
H -0.343 1.915 0.871
N -0.745 -2.858 -1.072
H 0.866 0.135 -0.466
C -0.013 -3.580 2.953
H -1.770 -0.359 -1.873
C -0.851 -2.600 2.130
H 0.869 -1.498 1.539
H -0.413 -3.646 3.966

**C1CC[C@@H]2C[C@@H](COc3nnns3)CC[C@@H]2C1, C12H19N3OS**

Rotational constants (GHz): 0.916, 0.239, 0.233

36
C1CC[C@@H]2C[C@@H](COc3nnns3)CC[C@@H]2C1 C12H19N3OS
N -2.960 -4.206 -1.613
H -1.677 0.291 -2.245
H 0.378 3.214 2.862
C 0.560 -1.195 -2.379
H 2.344 -0.011 -0.778
C -0.575 0.406 1.060
C 1.789 1.677 2.296
H 1.604 -1.405 -2.603
H 2.442 1.834 3.155
N -2.956 -3.327 -2.533
H 0.770 -1.206 0.666
H 0.004 1.617 3.488
C -0.990 -2.848 -1.689
H 2.200 2.278 1.481
O 0.173 -2.273 -1.480
H 0.781 0.830 -2.584
C -0.561 1.889 1.434
C 0.431 0.189 -1.767
C 0.837 -0.118 0.757
H -1.036 1.705 -1.434
H 1.522 1.503 -0.484
C -1.521 0.098 -0.100
C 1.791 0.199 1.911
H -0.938 -0.135 1.941
H -1.678 -0.981 -0.146
S -1.529 -4.139 -0.704
H -0.246 2.497 0.582
C 0.375 2.153 2.609
H -1.578 2.204 1.680
H 2.802 -0.126 1.653
N -1.861 -2.531 -2.614
C -1.008 0.613 -1.445
C 1.362 0.427 -0.573
H -2.501 0.539 0.098
H 1.485 -0.385 2.784
H -0.036 -1.277 -3.284